## Computed proton affinities (isolated molecules, 298.15 K, from a machine-learned potential, ±2 kJ/mol)

### O=COC1CCCC1

| ion formed | atom | proton affinity (kJ/mol) |
| --- | --- | --- |
| [OH+]=COC1CCCC1 | O | 814 |
| O=C[OH+]C1CCCC1 | O | 740 |

### O=COC1NC(F)NC1C(F)F

| ion formed | atom | proton affinity (kJ/mol) |
| --- | --- | --- |
| O=COC1NC(F)[NH2+]C1C(F)F | N | 867 |
| O=COC1[NH2+]C(F)NC1C(F)F | N | 848 |
| [OH+]=COC1NC(F)NC1C(F)F | O | 799 |